Computed reaction enthalpies from bond strengths (gas phase, 298.15 K, bond dissociation enthalpies in kcal/mol, ±0.6 kcal/mol)

N=C(N)Cc1ccc(C(F)(F)F)cc1 + [H][H] -> N=C(N)Cc1ccccc1 + FC(F)F: ΔH -5.0 kcal/mol
  broken: C-C in N=C(N)Cc1ccc(C(F)(F)F)cc1 110.5, H-H in [H][H] 104.1
  formed: C-H in N=C(N)Cc1ccccc1 113.0, C-H in FC(F)F 106.6